Bond strengths (calculated, gas phase, 298.15 K, ±0.5 kcal/mol)

NCC#CCC(N)=O

| bond | radicals formed | bond dissociation enthalpy (kcal/mol) |
| --- | --- | --- |
| C-C | [C]#CCN + [CH2]C(N)=O | 121.2 |
| C-C | [CH2]N + [C]#CCC(N)=O | 116.9 |
| N-H | [NH]C(=O)CC#CCN + [H] | 114.3 |
| C-N | NCC#CC[C]=O + [NH2] | 100.9 |
| N-H | [NH]CC#CCC(N)=O + [H] | 100.8 |
| C-H | NCC#C[CH]C(N)=O + [H] | 85.8 |
| C-H | N[CH]C#CCC(N)=O + [H] | 81.1 |
| C-C | [CH2]C#CCN + N[C]=O | 76.4 |
| C-N | [NH2] + [CH2]C#CCC(N)=O | 73.6 |

NCC#CCC1CC1

| bond | radicals formed | bond dissociation enthalpy (kcal/mol) |
| --- | --- | --- |
| C-C | [C]#CCN + [CH2]C1CC1 | 121.1 |
| C-C | [CH2]N + [C]#CCC1CC1 | 116.3 |
| C-H | NCC#CCC1[CH]C1 + [H] | 108.9 |
| C-H | NCC#CC[C]1CC1 + [H] | 106.9 |
| N-H | [NH]CC#CCC1CC1 + [H] | 101.1 |
| C-C | [CH2]C#CCN + [CH]1CC1 | 87.1 |
| C-H | NCC#C[CH]C1CC1 + [H] | 86.0 |
| C-H | N[CH]C#CCC1CC1 + [H] | 82.0 |
| C-N | [NH2] + [CH2]C#CCC1CC1 | 73.4 |

NCC#CCCO

| bond | radicals formed | bond dissociation enthalpy (kcal/mol) |
| --- | --- | --- |
| C-C | [C]#CCN + [CH2]CO | 125.3 |
| C-C | [CH2]N + [C]#CCCO | 116.2 |
| O-H | NCC#CCC[O] + [H] | 105.9 |
| N-H | [NH]CC#CCCO + [H] | 101.2 |
| C-O | [CH2]CC#CCN + [OH] | 96.1 |
| C-H | NCC#CC[CH]O + [H] | 95.7 |
| C-H | NCC#C[CH]CO + [H] | 90.2 |
| C-H | N[CH]C#CCCO + [H] | 81.6 |
| C-C | [CH2]C#CCN + [CH2]O | 76.3 |
| C-N | [NH2] + [CH2]C#CCCO | 73.7 |